Geometry and vibrations (calculated, isolated molecules, Å, at the energy minimum)

**CC(=O)NC[C@@H](C)CCl, C6H12ClNO**

Vibrational wavenumbers, cm⁻¹: 31, 53, 60, 90, 124, 194, 221, 280, 295, 323, 404, 421, 506, 514, 635, 667, 712, 833, 844, 905, 966, 976, 1009, 1060, 1083, 1107, 1133, 1189, 1224, 1278, 1300, 1321, 1345, 1386, 1406, 1416, 1420, 1476, 1480, 1485, 1495, 1508, 1511, 1554, 1743, 3038, 3041, 3057, 3067, 3095, 3116, 3117, 3122, 3137, 3154, 3156, 3662
Zero-point energy: 112.6 kcal/mol
Entropy at 298.15 K (vibrations below 60 cm^-1 counted as 60): 439.7 J/(mol K)
Rotational constants (GHz): 2.195, 0.749, 0.622

21
CC(=O)NC[C@@H](C)CCl C6H12ClNO
O 2.102 0.054 -1.176
H -1.115 -1.941 1.828
H 1.339 0.466 -3.806
H 1.365 -1.233 -3.357
C -0.019 -0.158 1.285
H 0.811 1.100 2.831
C -1.127 -1.170 1.064
H -1.050 -1.632 0.084
H 0.076 -0.384 3.437
C -0.063 0.980 0.267
H -0.947 0.948 2.896
C 0.855 -0.289 -3.189
H -0.945 1.594 0.441
H -0.187 -0.378 -3.491
H 0.823 1.600 0.400
C -0.021 0.409 2.696
H -0.972 0.537 -1.605
H 0.913 -0.706 1.117
C 1.022 0.101 -1.741
N -0.101 0.528 -1.108
Cl -2.761 -0.426 1.128

**C=C(C)[C@@H](CC(N)=O)N=O, C6H10N2O2**

Vibrational wavenumbers, cm⁻¹: 45, 56, 79, 112, 146, 189, 225, 298, 310, 357, 372, 439, 484, 527, 532, 588, 630, 682, 726, 817, 871, 913, 922, 966, 998, 1027, 1070, 1097, 1147, 1200, 1218, 1281, 1296, 1371, 1417, 1433, 1451, 1464, 1488, 1506, 1596, 1633, 1706, 1771, 3035, 3039, 3063, 3102, 3115, 3134, 3155, 3242, 3596, 3730
Zero-point energy: 101.0 kcal/mol
Entropy at 298.15 K (vibrations below 60 cm^-1 counted as 60): 435.2 J/(mol K)
Rotational constants (GHz): 2.350, 0.814, 0.766

20
C=C(C)[C@@H](CC(N)=O)N=O C6H10N2O2
H 0.950 -3.216 0.121
H -2.102 -2.130 -1.039
C -0.353 -0.024 -0.337
H -1.026 -1.774 -2.380
C -1.071 -2.221 -1.387
H 0.054 0.139 1.743
C 0.819 -2.148 0.226
C -0.141 -1.514 -0.449
C -0.225 2.089 0.981
O -1.386 2.366 0.752
H 1.390 0.676 0.726
H 0.358 3.955 1.486
H -0.822 -3.277 -1.466
H 1.644 2.821 1.398
N 0.068 0.546 -1.673
H 1.488 -1.634 0.900
C 0.306 0.676 0.828
O 0.815 1.486 -1.587
N 0.660 2.997 1.474
H -1.427 0.184 -0.319

**N#C[C@@H](O)/C=C/C(=O)[C@@H]1CO1, C7H7NO3**

Vibrational wavenumbers, cm⁻¹: 26, 72, 89, 113, 135, 157, 217, 250, 295, 336, 366, 419, 496, 573, 584, 646, 723, 829, 862, 877, 904, 927, 975, 1019, 1082, 1091, 1101, 1161, 1170, 1215, 1259, 1261, 1302, 1339, 1369, 1402, 1422, 1529, 1689, 1756, 2293, 3080, 3115, 3178, 3179, 3193, 3216, 3813
Zero-point energy: 83.1 kcal/mol
Entropy at 298.15 K (vibrations below 60 cm^-1 counted as 60): 438.5 J/(mol K)
Rotational constants (GHz): 1.822, 0.625, 0.495

18
N#C[C@@H](O)/C=C/C(=O)[C@@H]1CO1 C7H7NO3
H -3.283 1.695 1.613
H -0.683 -0.437 -0.307
N -0.448 -3.129 -1.180
C 0.021 1.496 0.522
H 2.274 -2.353 0.189
O 2.624 -1.732 -1.677
H -2.227 0.194 1.464
H 2.220 -1.186 -2.358
C 0.518 -2.554 -0.911
C -1.371 2.034 0.582
C 1.739 -1.792 -0.577
C 1.417 -0.421 -0.055
C -2.449 1.201 1.133
H -1.436 3.111 0.668
C 0.195 0.108 0.014
O 0.950 2.184 0.893
O -2.337 1.415 -0.266
H 2.274 0.167 0.253

**O=P(O)(O)Oc1cccc(Br)c1, C6H6BrO4P**

Vibrational wavenumbers, cm⁻¹: 17, 46, 99, 156, 163, 195, 216, 243, 290, 317, 360, 410, 420, 444, 474, 515, 549, 612, 680, 694, 789, 804, 889, 906, 921, 960, 990, 996, 1017, 1054, 1063, 1088, 1113, 1182, 1243, 1289, 1327, 1340, 1462, 1508, 1629, 1636, 3198, 3219, 3224, 3225, 3854, 3857
Zero-point energy: 75.3 kcal/mol
Entropy at 298.15 K (vibrations below 60 cm^-1 counted as 60): 459.0 J/(mol K)
Rotational constants (GHz): 1.539, 0.253, 0.229

18
O=P(O)(O)Oc1cccc(Br)c1 C6H6BrO4P
C 0.369 0.106 -1.582
C -0.748 0.210 -2.397
H -3.138 -0.865 -0.277
O 1.337 -0.502 0.486
C 0.190 -0.360 -0.288
C -1.058 -0.717 0.201
O 0.462 -0.242 2.917
O 2.940 -0.196 2.278
O 1.483 1.687 1.568
C -2.015 -0.133 -1.945
H -1.157 -1.069 1.217
H 1.111 2.219 2.276
C -2.158 -0.594 -0.642
P 1.447 0.151 1.921
Br -0.533 0.843 -4.162
H -2.868 -0.043 -2.600
H 1.354 0.376 -1.929
H 2.981 -0.873 2.958

**Cc1ccc([C@@H](N)C(=O)NC[SiH3])cc1, C10H16N2OSi**

Vibrational wavenumbers, cm⁻¹: 11, 17, 26, 35, 68, 82, 134, 162, 207, 222, 261, 274, 321, 338, 343, 388, 413, 469, 498, 507, 575, 589, 631, 649, 681, 700, 736, 765, 794, 822, 845, 855, 860, 929, 939, 953, 959, 968, 971, 988, 1009, 1040, 1065, 1097, 1100, 1134, 1166, 1203, 1225, 1244, 1248, 1271, 1300, 1324, 1337, 1347, 1380, 1418, 1444, 1458, 1497, 1502, 1552, 1559, 1624, 1653, 1665, 1742, 2241, 2251, 2269, 3037, 3039, 3045, 3106, 3110, 3127, 3170, 3173, 3192, 3194, 3503, 3589, 3591
Zero-point energy: 153.3 kcal/mol
Entropy at 298.15 K (vibrations below 60 cm^-1 counted as 60): 527.5 J/(mol K)
Rotational constants (GHz): 0.858, 0.358, 0.307

30
Cc1ccc([C@@H](N)C(=O)NC[SiH3])cc1 C10H16N2OSi
H -2.619 4.304 -1.337
C -3.000 1.968 0.097
H 1.772 -2.689 -2.116
N -2.249 0.970 0.840
C -2.091 -0.290 0.384
H -1.781 -0.839 3.096
H -0.171 -1.065 3.005
O -2.640 -0.740 -0.608
C 1.224 -0.215 0.785
H -3.523 1.437 -0.698
H -0.349 -2.709 -0.862
C 2.638 -1.087 -0.981
H -0.916 2.603 -1.583
H -1.503 -2.155 1.154
C 2.419 -0.203 0.072
H 4.752 -0.730 -1.144
Si -1.844 3.256 -0.643
H 4.157 -2.035 -2.171
H 1.075 0.486 1.595
H -3.754 2.428 0.737
C 1.624 -1.990 -1.303
C 3.919 -1.053 -1.766
C 0.220 -1.125 0.462
H 3.192 0.505 0.342
C 0.431 -2.010 -0.593
N -0.958 -0.619 2.551
H -1.701 1.219 1.649
C -1.104 -1.139 1.193
H -1.063 3.877 0.448
H 3.842 -0.360 -2.604

**C=CO[C@@H](O)/C=C\c1ccncc1, C10H11NO2**

Vibrational wavenumbers, cm⁻¹: 33, 70, 81, 104, 164, 179, 198, 256, 301, 309, 388, 397, 444, 485, 544, 604, 628, 675, 698, 714, 745, 773, 817, 856, 862, 902, 964, 987, 988, 999, 1006, 1006, 1012, 1041, 1095, 1112, 1128, 1206, 1224, 1228, 1246, 1273, 1299, 1354, 1367, 1376, 1435, 1441, 1449, 1462, 1532, 1596, 1644, 1681, 1702, 3082, 3156, 3173, 3176, 3179, 3181, 3193, 3210, 3213, 3279, 3816
Zero-point energy: 121.1 kcal/mol
Entropy at 298.15 K (vibrations below 60 cm^-1 counted as 60): 454.2 J/(mol K)
Rotational constants (GHz): 1.628, 0.418, 0.378

24
C=CO[C@@H](O)/C=C\c1ccncc1 C10H11NO2
C 1.290 2.594 0.806
H -0.310 -2.707 -1.685
C 0.878 2.154 -1.829
C -0.130 -3.542 -1.028
H -1.541 -0.563 2.363
H -0.636 1.622 2.408
H 1.491 2.808 1.847
C -0.862 -1.202 0.388
H 0.724 2.007 -2.890
C -0.381 -3.514 0.280
H 0.059 -1.059 -0.179
H 0.248 -4.458 -1.450
C 0.073 1.485 -0.914
C 0.286 1.691 0.450
H -0.721 0.841 -1.263
H -0.242 -4.378 0.912
H 2.833 3.895 0.078
C 2.043 3.205 -0.186
C -0.497 1.035 1.507
C -1.003 -0.204 1.495
N 1.856 2.998 -1.493
O -1.898 -1.123 -0.558
H -2.735 -1.126 -0.084
O -0.826 -2.460 1.024